Calculated reaction thermochemistry (isolated molecules, 298.15 K, ±0.6 kcal/mol)

reaction	reaction enthalpy (kcal/mol)
C=CC1CCN(C#N)C1 + bromine, BrBr -> N#CN1CCC(C(Br)CBr)C1	-28.6
CC(O)=C[N+](=O)[O-] + 3 hydrogen, [H][H] -> CC(O)=CN + 2 water, O	-100.4
CSC(=O)C[N+](=O)[O-] + methane, C -> CC[N+](=O)[O-] + CSC=O	2.4
CC(CN)OS(C)(=O)=O + chlorine, ClCl -> CC(CN)OS(=O)(=O)CCl + hydrogen chloride, Cl	-23.6
O=CCOC(=O)C(O)F + methane, C -> CC(=O)OCC=O + OCF	1.5
CNc1cnns1 + chlorine, ClCl -> ClCNc1cnns1 + hydrogen chloride, Cl	-30.2
CNC1CCSC1OC + chlorine, ClCl -> CNC1C(Cl)CSC1OC + hydrogen chloride, Cl	-28.0
c1cnc2c(c1)SCS2 + chlorine, ClCl -> Clc1ccc2c(n1)SCS2 + hydrogen chloride, Cl	-29.9
CC(C)(S)CS(C)(=O)=O + chlorine, ClCl -> CC(S)(CCl)CS(C)(=O)=O + hydrogen chloride, Cl	-29.1
C=CCC#CCC=C + water, O -> C=CCC#CCC(C)O	-13.7
C#CCCN=C + methane, C -> acetylene, C#C + C=NCCC	6.9
CS(=O)(=O)CON=O + chlorine, ClCl -> O=NOCS(=O)(=O)CCl + hydrogen chloride, Cl	-22.7